Calculated vibrations (gas phase, harmonic):

CCOc1ccccc1F, C8H9FO

Frequencies (harmonic, cm-1): 63, 113, 148, 190, 253, 301, 308, 344, 462, 517, 540, 572, 604, 731, 756, 790, 835, 843, 858, 937, 949, 983, 1058, 1090, 1131, 1152, 1177, 1189, 1245, 1295, 1311, 1311, 1348, 1405, 1435, 1493, 1493, 1510, 1530, 1556, 1640, 1662, 3016, 3054, 3060, 3135, 3143, 3193, 3206, 3218, 3224
Zero-point energy: 403 kJ/mol
Entropy at 298.15 K (vibrations below 60 cm^-1 counted as 60): 392.0 J/(mol K)
Rotational constants (GHz): 2.506, 0.923, 0.680

CCOc1ccccc1N, C8H11NO

Frequencies (harmonic, cm-1): 63, 114, 153, 190, 255, 292, 317, 337, 349, 455, 502, 540, 570, 609, 635, 745, 748, 791, 834, 849, 857, 924, 948, 973, 1058, 1082, 1106, 1151, 1167, 1176, 1190, 1256, 1307, 1311, 1333, 1379, 1404, 1434, 1494, 1498, 1510, 1531, 1553, 1633, 1650, 1665, 3016, 3052, 3059, 3133, 3138, 3174, 3192, 3207, 3220, 3568, 3676
Zero-point energy: 469 kJ/mol
Entropy at 298.15 K (vibrations below 60 cm^-1 counted as 60): 398.4 J/(mol K)
Rotational constants (GHz): 2.546, 0.926, 0.685

CCOc1ccccc1/N=C/c1ccnnc1, C13H13N3O

Frequencies (harmonic, cm-1): 23, 41, 58, 61, 109, 121, 142, 186, 204, 246, 256, 285, 322, 365, 375, 386, 469, 508, 542, 563, 574, 607, 661, 687, 745, 760, 766, 795, 837, 854, 865, 872, 904, 946, 949, 953, 987, 989, 1009, 1016, 1068, 1069, 1086, 1105, 1134, 1153, 1162, 1178, 1189, 1221, 1260, 1282, 1306, 1308, 1310, 1323, 1366, 1404, 1410, 1434, 1486, 1493, 1494, 1509, 1522, 1537, 1593, 1626, 1630, 1645, 1682, 3018, 3053, 3063, 3094, 3134, 3140, 3172, 3189, 3194, 3198, 3212, 3216, 3223
Zero-point energy: 628 kJ/mol
Entropy at 298.15 K (vibrations below 60 cm^-1 counted as 60): 517.4 J/(mol K)
Rotational constants (GHz): 0.819, 0.252, 0.201

CCOc1ccccc1/N=C\c1ccnnc1, C13H13N3O

Frequencies (harmonic, cm-1): 44, 50, 70, 78, 105, 149, 158, 198, 213, 242, 298, 317, 368, 374, 420, 435, 483, 500, 514, 570, 591, 617, 674, 705, 747, 758, 766, 779, 811, 826, 851, 866, 892, 922, 938, 949, 965, 985, 1001, 1008, 1062, 1069, 1083, 1118, 1122, 1137, 1173, 1178, 1194, 1206, 1246, 1271, 1302, 1313, 1316, 1342, 1371, 1404, 1423, 1425, 1482, 1487, 1495, 1510, 1526, 1532, 1589, 1627, 1628, 1643, 1693, 3048, 3050, 3112, 3114, 3126, 3139, 3176, 3187, 3193, 3195, 3210, 3212, 3221
Zero-point energy: 629 kJ/mol
Entropy at 298.15 K (vibrations below 60 cm^-1 counted as 60): 503.2 J/(mol K)
Rotational constants (GHz): 0.753, 0.408, 0.359

CCOc1ccccc1N[C@H]1CCc2ccccc21, C17H19NO

Frequencies (harmonic, cm-1): 28, 30, 47, 69, 101, 115, 139, 161, 181, 204, 250, 253, 264, 310, 340, 405, 423, 447, 452, 470, 496, 520, 565, 576, 578, 608, 620, 663, 728, 742, 744, 759, 782, 807, 832, 846, 854, 863, 873, 895, 915, 947, 956, 968, 972, 999, 1000, 1044, 1064, 1069, 1087, 1106, 1128, 1155, 1169, 1171, 1176, 1179, 1186, 1190, 1213, 1242, 1248, 1280, 1294, 1309, 1311, 1316, 1333, 1338, 1352, 1371, 1393, 1403, 1432, 1479, 1486, 1494, 1495, 1502, 1504, 1510, 1519, 1533, 1562, 1634, 1643, 1653, 1658, 2966, 3015, 3032, 3051, 3058, 3059, 3094, 3116, 3132, 3137, 3169, 3177, 3185, 3190, 3198, 3204, 3207, 3218, 3628
Zero-point energy: 849 kJ/mol
Entropy at 298.15 K (vibrations below 60 cm^-1 counted as 60): 546.3 J/(mol K)
Rotational constants (GHz): 0.602, 0.226, 0.174

CCOc1ccccc1NCN1CCNC1, C12H19N3O

Frequencies (harmonic, cm-1): 20, 35, 50, 67, 84, 110, 129, 156, 185, 222, 255, 273, 301, 322, 342, 389, 444, 474, 492, 534, 576, 607, 616, 685, 710, 743, 745, 792, 818, 830, 832, 850, 862, 909, 918, 948, 963, 971, 987, 1043, 1067, 1085, 1089, 1106, 1126, 1139, 1152, 1159, 1178, 1179, 1190, 1196, 1240, 1249, 1258, 1286, 1302, 1310, 1317, 1334, 1344, 1352, 1382, 1398, 1403, 1429, 1432, 1480, 1487, 1494, 1507, 1510, 1511, 1515, 1520, 1534, 1535, 1563, 1647, 1653, 2915, 2941, 2949, 3016, 3051, 3055, 3059, 3066, 3080, 3110, 3119, 3132, 3137, 3187, 3202, 3213, 3219, 3533, 3628
Zero-point energy: 805 kJ/mol
Entropy at 298.15 K (vibrations below 60 cm^-1 counted as 60): 527.2 J/(mol K)
Rotational constants (GHz): 0.769, 0.310, 0.253